# Conformers of C#C[C@@H](O)COC (computed, gas phase, atoms numbered as in the SMILES, hydrogens last, ±0.1 kcal/mol)

{"conformer": "1", "shape": "C2-C3-O4-H10 169°; C2-C3-C5-O6 -179°; C3-C5-O6-C7 175°; hydrogen bond O4-H···O6 2.23 Å", "energy_above_the_lowest_kcal_per_mol": 0.00}
{"conformer": "2", "shape": "C2-C3-O4-H10 71°; C2-C3-C5-O6 -67°; C3-C5-O6-C7 -177°", "energy_above_the_lowest_kcal_per_mol": 0.42}
{"conformer": "3", "shape": "C2-C3-O4-H10 158°; C2-C3-C5-O6 -173°; C3-C5-O6-C7 -82°; hydrogen bond O4-H···O6 2.20 Å", "energy_above_the_lowest_kcal_per_mol": 1.08}
{"conformer": "4", "shape": "C2-C3-O4-H10 36°; C2-C3-C5-O6 65°; C3-C5-O6-C7 -179°", "energy_above_the_lowest_kcal_per_mol": 2.04}
{"conformer": "5", "shape": "C2-C3-O4-H10 -57°; C2-C3-C5-O6 167°; C3-C5-O6-C7 175°", "energy_above_the_lowest_kcal_per_mol": 2.17}